# Geometry and vibrations, computed (gas phase, Å, at the energy minimum)

## CS(=O)(=O)c1ccoc1, C5H6O3S

15
C5H6O3S
C 0.014 0.247 0.492
H -1.473 -0.523 -2.793
H 2.142 -0.797 2.758
C 0.459 -0.853 1.296
C 0.811 1.303 0.793
O 1.721 0.945 1.721
H 0.826 2.321 0.450
S -1.310 0.292 -0.633
O -2.349 -0.553 -0.127
O -1.563 1.667 -0.943
H 0.039 -1.842 1.335
H 0.162 0.124 -2.464
H -0.321 -1.482 -1.824
C -0.653 -0.480 -2.079
C 1.495 -0.369 2.017

Frequencies (harmonic, cm-1): 56, 119, 152, 217, 300, 321, 348, 429, 504, 567, 617, 638, 754, 782, 844, 876, 888, 953, 976, 988, 1037, 1103, 1172, 1197, 1252, 1261, 1354, 1383, 1406, 1461, 1462, 1539, 1597, 3061, 3166, 3179, 3272, 3295, 3300
Zero-point energy: 286 kJ/mol
Entropy at 298.15 K (vibrations below 60 cm^-1 counted as 60): 378.8 J/(mol K)
Rotational constants (GHz): 3.122, 1.031, 0.937

## CS(=O)(=O)c1cocc1C#N, C6H5NO3S

16
C6H5NO3S
N 2.779 -1.343 -0.862
H -2.072 1.788 -0.527
C -1.096 1.415 -0.774
O -2.390 -0.493 1.030
H 0.986 -1.168 1.701
O -0.932 -2.200 -0.045
O -0.347 2.140 -1.638
C 0.821 1.483 -1.814
H -0.088 0.025 2.519
H 1.539 1.934 -2.472
H -0.392 -1.730 2.684
S -1.095 -0.951 0.629
C 0.837 0.338 -1.081
C 1.905 -0.593 -0.983
C -0.428 0.299 -0.395
C -0.026 -0.942 2.029

Frequencies (harmonic, cm-1): 45, 92, 120, 169, 186, 222, 290, 317, 336, 396, 473, 521, 534, 590, 604, 613, 661, 784, 818, 856, 896, 976, 981, 1083, 1108, 1186, 1203, 1240, 1297, 1358, 1385, 1393, 1460, 1463, 1568, 1605, 2294, 3057, 3162, 3177, 3294, 3302
Zero-point energy: 282 kJ/mol
Entropy at 298.15 K (vibrations below 60 cm^-1 counted as 60): 415.8 J/(mol K)
Rotational constants (GHz): 1.381, 0.961, 0.647

## CS(=O)(=O)c1cocc1C(F)(F)F, C6H5F3O3S

18
C6H5F3O3S
O 0.537 0.575 -2.257
H -2.162 1.398 -2.196
O 0.091 2.687 -1.013
F 0.606 -3.160 0.589
C 0.507 -2.063 -0.172
C -1.826 0.958 -1.260
F -0.685 -2.109 -0.785
H -1.990 -0.115 -1.262
H 0.683 2.311 1.626
C 0.406 0.535 0.319
H -2.310 1.440 -0.415
C 0.697 1.254 1.431
F 1.441 -2.144 -1.113
C 0.640 -0.841 0.666
H 1.327 -1.612 2.636
O 1.087 0.438 2.434
S -0.094 1.277 -1.185
C 1.046 -0.830 1.957

Frequencies (harmonic, cm-1): 46, 60, 105, 129, 149, 186, 216, 281, 295, 311, 351, 404, 426, 490, 510, 559, 572, 612, 621, 694, 752, 783, 830, 862, 898, 975, 982, 1044, 1087, 1166, 1177, 1199, 1213, 1233, 1245, 1353, 1357, 1393, 1432, 1460, 1466, 1568, 1636, 3064, 3168, 3187, 3297, 3301
Zero-point energy: 300 kJ/mol
Entropy at 298.15 K (vibrations below 60 cm^-1 counted as 60): 451.7 J/(mol K)
Rotational constants (GHz): 1.045, 0.643, 0.473

## CS(=O)(=O)c1cocc1[N+](=O)[O-], C5H5NO5S

17
C5H5NO5S
S 0.902 1.371 -0.312
O -0.064 2.253 -0.882
H 1.693 0.949 1.855
N -2.152 -0.345 0.326
C -0.976 -0.888 -0.294
C 0.977 1.643 1.424
O -2.021 0.691 0.962
C 1.060 -1.236 -1.076
H 1.323 2.668 1.538
H 2.072 -1.227 -1.435
O 2.241 1.331 -0.817
O -3.192 -0.970 0.188
C -0.895 -2.154 -0.769
C 0.307 -0.276 -0.485
O 0.347 -2.377 -1.247
H -0.017 1.523 1.841
H -1.606 -2.957 -0.817

Frequencies (harmonic, cm-1): 49, 81, 127, 152, 194, 207, 220, 283, 318, 346, 376, 459, 510, 556, 594, 614, 636, 753, 781, 835, 839, 865, 892, 981, 985, 1082, 1096, 1186, 1200, 1233, 1267, 1353, 1388, 1393, 1443, 1456, 1472, 1560, 1587, 1618, 3066, 3168, 3196, 3301, 3306
Zero-point energy: 293 kJ/mol
Entropy at 298.15 K (vibrations below 60 cm^-1 counted as 60): 429.5 J/(mol K)
Rotational constants (GHz): 1.272, 0.775, 0.541